Conformers (computed, isolated molecules, atoms numbered as in the SMILES, hydrogens last, machine-learned potential, ±0.4 kJ/mol):

CO[C@@H](C(=O)CC(C)(C)C)[C@@H](C)Oc1nc[nH]c1C:

conformer: shape | ΔE (kJ/mol)
1: C1-O2-C3-C4 146°; O2-C3-C4-O5 180°; C3-C4-C6-C7 174°; C4-C6-C7-C8 -60°; O2-C3-C11-C12 -57° | 0.0
2: C1-O2-C3-C4 145°; O2-C3-C4-O5 160°; C3-C4-C6-C7 -172°; C4-C6-C7-C8 179°; O2-C3-C11-C12 -54° | 0.5
3: C1-O2-C3-C4 157°; O2-C3-C4-O5 125°; C3-C4-C6-C7 -102°; C4-C6-C7-C8 176°; O2-C3-C11-C12 -40° | 1.1
4: C1-O2-C3-C4 70°; O2-C3-C4-O5 -115°; C3-C4-C6-C7 -159°; C4-C6-C7-C8 56°; O2-C3-C11-C12 63° | 3.3
5: C1-O2-C3-C4 70°; O2-C3-C4-O5 15°; C3-C4-C6-C7 166°; C4-C6-C7-C8 -175°; O2-C3-C11-C12 46° | 6.3

SC[SiH2]Br:

1: H5-S1-C2-Si3 -60°; S1-C2-Si3-Br4 177° | 0.0
2: H5-S1-C2-Si3 -53°; S1-C2-Si3-Br4 62° | 1.5
3: H5-S1-C2-Si3 51°; S1-C2-Si3-Br4 67° | 5.9
4: H5-S1-C2-Si3 -180°; S1-C2-Si3-Br4 -180° | 6.9
5: H5-S1-C2-Si3 168°; S1-C2-Si3-Br4 58° | 8.1

CC/C(=N/O)n1cnc([C@@](C(C)=O)(N(C)C)[C@@](N)(O)C=O)n1:

1: C1-C2-C3-N4 -108°; C3-N4-O5-H28 177°; C2-C3-N6-C7 -168°; N8-C9-C10-C11 64°; C9-C10-C11-C12 0°; hydrogen bond N18-H···N8 2.17 Å; hydrogen bond O19-H···O13 1.94 Å | 0.0
2: C1-C2-C3-N4 110°; C3-N4-O5-H28 -176°; C2-C3-N6-C7 160°; N8-C9-C10-C11 114°; C9-C10-C11-C12 -22°; hydrogen bond N18-H···N8 2.06 Å | 3.5
3: C1-C2-C3-N4 0°; C3-N4-O5-H28 178°; C2-C3-N6-C7 -171°; N8-C9-C10-C11 -55°; C9-C10-C11-C12 -25°; hydrogen bond N18-H···N22 2.03 Å; hydrogen bond N18-H···O21 2.11 Å | 4.5
4: C1-C2-C3-N4 1°; C3-N4-O5-H28 -179°; C2-C3-N6-C7 172°; N8-C9-C10-C11 22°; C9-C10-C11-C12 27°; hydrogen bond N18-H···O21 2.15 Å | 11.9
5: C1-C2-C3-N4 -1°; C3-N4-O5-H28 178°; C2-C3-N6-C7 -173°; N8-C9-C10-C11 76°; C9-C10-C11-C12 70°; hydrogen bond O19-H···O21 1.94 Å | 14.7

CC/C(=N\O)n1cnc([C@@](C(C)=O)(N(C)C)[C@@](N)(O)C=O)n1:

1: C1-C2-C3-N4 -106°; C3-N4-O5-H28 -178°; C2-C3-N6-C7 -156°; N8-C9-C10-C11 79°; C9-C10-C11-C12 174°; hydrogen bond N18-H···N14 2.26 Å; hydrogen bond O19-H···O21 1.98 Å | 0.0
2: C1-C2-C3-N4 96°; C3-N4-O5-H28 180°; C2-C3-N6-C7 178°; N8-C9-C10-C11 -54°; C9-C10-C11-C12 154°; hydrogen bond N18-H···N14 2.26 Å; hydrogen bond O19-H···N22 2.14 Å | 0.1
3: C1-C2-C3-N4 110°; C3-N4-O5-H28 178°; C2-C3-N6-C7 155°; N8-C9-C10-C11 -12°; C9-C10-C11-C12 86°; hydrogen bond N18-H···O13 2.15 Å; hydrogen bond O19-H···O21 1.95 Å | 10.8
4: C1-C2-C3-N4 102°; C3-N4-O5-H28 -179°; C2-C3-N6-C7 -19°; N8-C9-C10-C11 136°; C9-C10-C11-C12 148°; hydrogen bond O19-H···N8 1.90 Å | 19.6
5: C1-C2-C3-N4 97°; C3-N4-O5-H28 178°; C2-C3-N6-C7 176°; N8-C9-C10-C11 160°; C9-C10-C11-C12 140°; hydrogen bond N18-H···N8 2.08 Å; hydrogen bond O19-H···O13 1.93 Å | 22.0

CN(C)NC(=S)NP(C)C:

1: C1-N2-N4-C5 93°; N2-N4-C5-S6 -163°; N4-C5-N7-P8 -178°; C5-N7-P8-C9 176° | 0.0
2: C1-N2-N4-C5 118°; N2-N4-C5-S6 -180°; N4-C5-N7-P8 180°; C5-N7-P8-C9 52° | 1.3
3: C1-N2-N4-C5 144°; N2-N4-C5-S6 151°; N4-C5-N7-P8 -22°; C5-N7-P8-C9 116° | 7.4
4: C1-N2-N4-C5 66°; N2-N4-C5-S6 -1°; N4-C5-N7-P8 -3°; C5-N7-P8-C9 133° | 18.0
5: C1-N2-N4-C5 117°; N2-N4-C5-S6 1°; N4-C5-N7-P8 0°; C5-N7-P8-C9 129° | 22.0

CS(=O)(=O)c1cccc(C(=O)OCC(=O)O)c1:

1: C1-S2-C5-C6 -94°; C8-C9-C10-O11 4°; C9-C10-O12-C13 -175°; C10-O12-C13-C14 74°; O12-C13-C14-O15 4° | 0.0
2: C1-S2-C5-C6 96°; C8-C9-C10-O11 -177°; C9-C10-O12-C13 -176°; C10-O12-C13-C14 73°; O12-C13-C14-O15 6° | 1.7
3: C1-S2-C5-C6 91°; C8-C9-C10-O11 0°; C9-C10-O12-C13 -176°; C10-O12-C13-C14 74°; O12-C13-C14-O15 2° | 1.8
4: C1-S2-C5-C6 91°; C8-C9-C10-O11 2°; C9-C10-O12-C13 -178°; C10-O12-C13-C14 71°; O12-C13-C14-O15 -169° | 4.7